## Computed enthalpies of isomers of C4H9NO2S (isolated molecules, 298.15 K, machine-learned potential, ±0.18 kcal/mol)

| isomer | enthalpy above the lowest of these (kcal/mol) |
| --- | --- |
| C[S@@](=O)C/C(O)=C\N | 4.6 |
| C[S@@](=O)C/C(O)=C/N | 0.0 |